## Enthalpies of homolysis (computed, isolated molecules, 298.15 K, some bonds left out, ±0.5 kcal/mol)

### CS(=O)(=O)c1ccc(C=O)nn1

| bond | radicals formed | enthalpy of homolysis (kcal/mol) |
| --- | --- | --- |
| C-S | methyl radical, [CH3] + O=Cc1ccc([S](=O)=O)nn1 | 74.7 |
| C-S | C[S](=O)=O + O=Cc1cc[c]nn1 | 76.0 |
| C-C | CS(=O)(=O)c1cc[c]nn1 + formyl radical, [CH]=O | 94.5 |
| C-H | [CH2]S(=O)(=O)c1ccc(C=O)nn1 + hydrogen atom, [H] | 104.9 |
| C-H | CS(=O)(=O)c1[c]cc(C=O)nn1 + hydrogen atom, [H] | 114.6 |
| C-H | CS(=O)(=O)c1c[c]c(C=O)nn1 + hydrogen atom, [H] | 114.5 |
| C-H | CS(=O)(=O)c1ccc([C]=O)nn1 + hydrogen atom, [H] | 94.4 |

### CC(=O)CNS(=O)(=O)Cc1ccccc1

| bond | radicals formed | enthalpy of homolysis (kcal/mol) |
| --- | --- | --- |
| C-C | methyl radical, [CH3] + O=[C]CNS(=O)(=O)Cc1ccccc1 | 88.2 |
| C-C | acetyl radical, C[C]=O + [CH2]NS(=O)(=O)Cc1ccccc1 | 82.1 |
| C-N | [CH2]C(C)=O + [NH]S(=O)(=O)Cc1ccccc1 | 85.9 |
| N-S | CC(=O)C[NH] + O=[S](=O)Cc1ccccc1 | 77.0 |
| C-S | CC(=O)CN[S](=O)=O + benzyl radical, [CH2]c1ccccc1 | 65.0 |
| C-C | [CH2]S(=O)(=O)NCC(C)=O + phenyl radical, [c]1ccccc1 | 107.6 |
| C-H | [CH2]C(=O)CNS(=O)(=O)Cc1ccccc1 + hydrogen atom, [H] | 96.8 |
| C-H | CC(=O)[CH]NS(=O)(=O)Cc1ccccc1 + hydrogen atom, [H] | 82.8 |
| N-H | CC(=O)C[N]S(=O)(=O)Cc1ccccc1 + hydrogen atom, [H] | 103.1 |
| C-H | CC(=O)CNS(=O)(=O)[CH]c1ccccc1 + hydrogen atom, [H] | 91.6 |
| C-H | CC(=O)CNS(=O)(=O)Cc1[c]cccc1 + hydrogen atom, [H] | 113.7 |
| C-H | CC(=O)CNS(=O)(=O)Cc1c[c]ccc1 + hydrogen atom, [H] | 113.0 |
| C-H | CC(=O)CNS(=O)(=O)Cc1cc[c]cc1 + hydrogen atom, [H] | 112.9 |

### NC(=O)c1nc(O)cs1

| bond | radicals formed | enthalpy of homolysis (kcal/mol) |
| --- | --- | --- |
| C-N | amino radical, [NH2] + O=[C]c1nc(O)cs1 | 103.1 |
| C-C | N[C]=O + Oc1cs[c]n1 | 103.6 |
| C-O | NC(=O)c1n[c]cs1 + hydroxyl radical, [OH] | 115.3 |
| N-H | [NH]C(=O)c1nc(O)cs1 + hydrogen atom, [H] | 116.2 |
| O-H | NC(=O)c1nc([O])cs1 + hydrogen atom, [H] | 85.2 |
| C-H | NC(=O)c1nc(O)[c]s1 + hydrogen atom, [H] | 120.6 |

### NCCOc1cccc(C=O)c1

| bond | radicals formed | enthalpy of homolysis (kcal/mol) |
| --- | --- | --- |
| C-N | amino radical, [NH2] + [CH2]COc1cccc(C=O)c1 | 87.1 |
| C-C | [CH2]N + [CH2]Oc1cccc(C=O)c1 | 82.3 |
| C-O | [CH2]CN + [O]c1cccc(C=O)c1 | 70.3 |
| C-O | NCC[O] + O=Cc1c[c]ccc1 | 102.9 |
| C-C | NCCOc1c[c]ccc1 + formyl radical, [CH]=O | 99.4 |
| N-H | [NH]CCOc1cccc(C=O)c1 + hydrogen atom, [H] | 101.1 |
| C-H | N[CH]COc1cccc(C=O)c1 + hydrogen atom, [H] | 92.0 |
| C-H | NC[CH]Oc1cccc(C=O)c1 + hydrogen atom, [H] | 97.4 |
| C-H | NCCOc1[c]ccc(C=O)c1 + hydrogen atom, [H] | 113.5 |
| C-H | NCCOc1c[c]cc(C=O)c1 + hydrogen atom, [H] | 112.9 |
| C-H | NCCOc1cc[c]c(C=O)c1 + hydrogen atom, [H] | 114.3 |
| C-H | NCCOc1cccc([C]=O)c1 + hydrogen atom, [H] | 91.1 |
| C-H | NCCOc1[c]c(C=O)ccc1 + hydrogen atom, [H] | 114.2 |

### O=C(O)CC(=O)C(=O)CF

| bond | radicals formed | enthalpy of homolysis (kcal/mol) |
| --- | --- | --- |
| C-O | O=[C]CC(=O)C(=O)CF + hydroxyl radical, [OH] | 109.9 |
| C-C | O=[C]O + [CH2]C(=O)C(=O)CF | 83.7 |
| C-C | [CH2]C(=O)O + O=[C]C(=O)CF | 77.8 |
| C-C | O=[C]CC(=O)O + O=[C]CF | 74.5 |
| C-C | O=[C]C(=O)CC(=O)O + [CH2]F | 80.6 |
| C-F | [CH2]C(=O)C(=O)CC(=O)O + fluorine atom, [F] | 100.9 |
| O-H | [O]C(=O)CC(=O)C(=O)CF + hydrogen atom, [H] | 112.0 |
| C-H | O=C(O)[CH]C(=O)C(=O)CF + hydrogen atom, [H] | 94.9 |
| C-H | O=C(O)CC(=O)C(=O)[CH]F + hydrogen atom, [H] | 89.4 |

### O=[N+]([O-])CNS(=O)(=O)CC(F)(F)F

| bond | radicals formed | enthalpy of homolysis (kcal/mol) |
| --- | --- | --- |
| C-N | [CH2][N+](=O)[O-] + [NH]S(=O)(=O)CC(F)(F)F | 90.8 |
| N-S | [NH]C[N+](=O)[O-] + O=[S](=O)CC(F)(F)F | 75.1 |
| C-S | O=[N+]([O-])CN[S](=O)=O + [CH2]C(F)(F)F | 71.8 |
| C-C | [CH2]S(=O)(=O)NC[N+](=O)[O-] + F[C](F)F | 96.4 |
| C-F | O=[N+]([O-])CNS(=O)(=O)C[C](F)F + fluorine atom, [F] | 125.9 |
| C-H | O=[N+]([O-])[CH]NS(=O)(=O)CC(F)(F)F + hydrogen atom, [H] | 92.2 |
| N-H | O=[N+]([O-])C[N]S(=O)(=O)CC(F)(F)F + hydrogen atom, [H] | 108.3 |
| C-H | O=[N+]([O-])CNS(=O)(=O)[CH]C(F)(F)F + hydrogen atom, [H] | 103.8 |
| C-N | O=[N+][O-] + [CH2]NS(=O)(=O)CC(F)(F)F | 56.4 |

### CS(=O)(=O)Cc1ccccc1

| bond | radicals formed | enthalpy of homolysis (kcal/mol) |
| --- | --- | --- |
| C-S | methyl radical, [CH3] + O=[S](=O)Cc1ccccc1 | 72.4 |
| C-S | C[S](=O)=O + benzyl radical, [CH2]c1ccccc1 | 60.9 |
| C-C | [CH2]S(C)(=O)=O + phenyl radical, [c]1ccccc1 | 106.7 |
| C-H | CS(=O)(=O)[CH]c1ccccc1 + hydrogen atom, [H] | 91.9 |
| C-H | CS(=O)(=O)Cc1[c]cccc1 + hydrogen atom, [H] | 112.8 |
| C-H | CS(=O)(=O)Cc1c[c]ccc1 + hydrogen atom, [H] | 112.9 |
| C-H | CS(=O)(=O)Cc1cc[c]cc1 + hydrogen atom, [H] | 113.1 |